## Geometry (computed, isolated molecules, Å, at the energy minimum)

### C[C@H](c1cnn[nH]1)[C@@H]1CN[C@H](N)NC1, C8H16N6

Rotational constants (GHz): 1.582, 0.362, 0.350

30
C[C@H](c1cnn[nH]1)[C@@H]1CN[C@H](N)NC1 C8H16N6
N 1.329 -2.169 -1.036
H -0.294 -0.704 2.477
N 0.125 4.458 0.283
C 0.427 0.868 1.158
H -1.571 0.326 1.859
C -0.815 -0.256 -0.802
H 1.160 0.551 -0.822
H -1.486 -0.773 -0.117
N -1.121 4.091 0.314
H 2.199 -1.187 0.579
H 1.979 3.464 0.629
C 0.526 0.003 -0.115
C -0.540 0.322 2.211
H -2.020 2.317 0.723
N -0.684 -1.090 -1.998
H -1.290 0.679 -1.101
H -0.311 -4.057 -0.795
C 1.202 -1.341 0.163
C 0.111 2.291 0.820
H 0.316 -2.725 -2.735
H -1.649 -3.337 -1.433
N -0.777 -3.174 -0.951
H -0.493 0.928 3.114
H 0.622 -1.905 0.892
H 2.007 -1.754 -1.663
H 1.427 0.884 1.600
N -1.136 2.785 0.635
C 0.907 3.386 0.588
H -0.217 -0.565 -2.727
C 0.068 -2.313 -1.752

### CS(=O)(=O)[C@H](NS)C(=O)O, C3H7NO4S2

Rotational constants (GHz): 1.171, 0.962, 0.620

17
CS(=O)(=O)[C@H](NS)C(=O)O C3H7NO4S2
H -0.383 0.738 2.499
H 2.118 -0.298 -2.196
S 1.088 -0.997 -2.705
N -0.190 -0.333 -1.785
H 1.082 -0.287 2.388
O -2.534 -0.898 -0.728
H -2.084 -0.846 -1.590
H -0.342 0.647 -2.001
S 0.661 0.871 0.393
C -0.182 -0.555 -0.354
H 1.255 1.486 2.512
O -0.130 2.011 0.026
C -1.598 -0.748 0.200
O -1.820 -0.798 1.378
O 2.022 0.782 -0.055
C 0.636 0.672 2.139
H 0.402 -1.446 -0.122

### C[C@@H]1C=C[C@@H](CO)C=C1, C8H12O

Rotational constants (GHz): 3.362, 1.106, 1.010

21
C[C@@H]1C=C[C@@H](CO)C=C1 C8H12O
C 0.464 -1.274 -0.362
H -1.502 -2.213 2.299
H -2.042 0.220 1.512
C 0.809 1.200 -0.218
C 1.185 -0.188 -0.645
H 1.620 2.137 -1.979
H 0.411 3.115 -1.137
H 1.635 1.626 0.365
H -0.347 -3.195 1.393
O -0.375 1.684 -2.312
H 0.799 -2.242 -0.721
C -0.436 1.211 0.615
C -1.145 0.122 0.911
H 2.089 -0.287 -1.237
C -0.591 -2.179 1.701
H -0.307 0.730 -2.408
C -0.773 -1.266 0.484
H 0.218 -1.806 2.329
C 0.662 2.102 -1.448
H -0.774 2.179 0.967
H -1.599 -1.678 -0.108

### C1C[C@H]2CNS[C@@H]2CS1, C6H11NS2

Rotational constants (GHz): 2.346, 0.874, 0.672

20
C1C[C@H]2CNS[C@@H]2CS1 C6H11NS2
N 2.072 1.537 0.881
C -1.742 -0.739 -1.129
C 0.621 1.733 0.777
C 0.593 -1.906 -0.208
H 1.024 -2.783 0.271
H 1.125 -1.726 -1.143
H -1.910 0.282 0.767
H 2.475 1.712 -0.033
C 0.646 -0.682 0.684
S 2.315 -0.149 1.225
H 0.541 0.601 -1.011
H -2.817 -0.870 -1.247
H 0.424 2.691 0.297
C 0.080 0.549 -0.015
C -1.424 0.429 -0.199
H 0.198 1.747 1.784
H 0.062 -0.885 1.582
H -1.319 -0.550 -2.117
H -1.823 1.347 -0.638
S -1.141 -2.338 -0.528